Dissociation curves (calculated, isolated molecules, molecules kept rigid in the shapes that they have in contact, zero with the same shapes far apart, from a machine-learned potential, ±0.004 eV)

**CC[C@@H](Br)CCl and CO, Cl···H**

distance (Å): interaction energy (eV)
2.13: -0.086
2.33: -0.186
2.53: -0.208
2.73: -0.195
2.93: -0.169
3.23: -0.127
3.53: -0.092
4.03: -0.052
4.53: -0.030
5.53: -0.011
6.53: -0.004
8.53: -0.001

**CSC[P@@H]SC and C#C, S···C**

3.29: -0.076
3.49: -0.126
3.69: -0.138
3.89: -0.130
4.09: -0.115
4.39: -0.089
4.69: -0.066
5.19: -0.039
5.69: -0.022
6.69: -0.007
7.69: -0.003
9.69: 0.000

**C#CCCC#C and c1cnc[nH]1, C···N**

2.80: -0.083
3.00: -0.179
3.20: -0.201
3.40: -0.189
3.60: -0.164
3.90: -0.124
4.20: -0.090
4.70: -0.051
5.20: -0.030
6.20: -0.011
7.20: -0.005
9.20: -0.002

**FCOCS and CC#N, S···N**

3.13: -0.156
3.33: -0.267
3.53: -0.292
3.73: -0.277
3.93: -0.247
4.23: -0.196
4.53: -0.152
5.03: -0.098
5.53: -0.064
6.53: -0.029
7.53: -0.016
9.53: -0.006

**N#CC[C@@H](N)O and CC(N)=O, H···O**

1.33: -0.247
1.53: -0.564
1.73: -0.631
1.93: -0.595
2.13: -0.523
2.43: -0.409
2.73: -0.313
3.23: -0.203
3.73: -0.137
4.73: -0.071
5.73: -0.041
7.73: -0.017

**O=C([SiH3])C[SiH3] and CC=O, Si···O**

2.90: -0.163
3.10: -0.249
3.30: -0.269
3.50: -0.257
3.70: -0.231
4.00: -0.186
4.30: -0.146
4.80: -0.095
5.30: -0.063
6.30: -0.029
7.30: -0.015
9.30: -0.006